## Reaction thermochemistry, computed (isolated molecules, 298.15 K, ±0.4 kcal/mol)

reaction: type | reaction enthalpy (kcal/mol) | ΔG (kcal/mol)
C=N + [H][H] ⇌ CN: hydrogenation of the C=N bond | -26.0 | -17.6
CC#CC=N + C ⇌ C#CC=N + CC: exchange of groups with methane | 8.1 | 8.5